# Computed conformers (gas phase, atoms numbered as in the SMILES, hydrogens last, ±0.4 kJ/mol)

## CS[C@@H]1[C@@H](CF)C[C@H]1C

conformer: shape | energy above the lowest (kJ/mol)
1: C1-S2-C3-C4 58°; C3-C4-C5-F6 54° | 0.00
2: C1-S2-C3-C4 -171°; C3-C4-C5-F6 54° | 0.77
3: C1-S2-C3-C4 56°; C3-C4-C5-F6 177° | 3.02
4: C1-S2-C3-C4 -175°; C3-C4-C5-F6 175° | 4.71
5: C1-S2-C3-C4 46°; C3-C4-C5-F6 -76° | 7.41

## CS[C@@H]1[C@H](CF)C[C@@H]1C

1: C1-S2-C3-C4 -86°; C3-C4-C5-F6 77° | 0.00
2: C1-S2-C3-C4 -78°; C3-C4-C5-F6 82° | 5.51
3: C1-S2-C3-C4 -176°; C3-C4-C5-F6 -177° | 6.20
4: C1-S2-C3-C4 -175°; C3-C4-C5-F6 -171° | 8.95
5: C1-S2-C3-C4 -178°; C3-C4-C5-F6 78° | 11.89

## CS[C@@H]1[C@H](CF)C[C@H]1C

1: C1-S2-C3-C4 -85°; C3-C4-C5-F6 77° | 0.00
2: C1-S2-C3-C4 -164°; C3-C4-C5-F6 -57° | 5.45
3: C1-S2-C3-C4 169°; C3-C4-C5-F6 78° | 6.20
4: C1-S2-C3-C4 -83°; C3-C4-C5-F6 -168° | 7.30
5: C1-S2-C3-C4 65°; C3-C4-C5-F6 -178° | 12.43